Computed conformers of CS/C=C/C=C/C=C/c1ccco1 (gas phase, atoms numbered as in the SMILES, hydrogens last, ±0.004 eV)

{"conformer": "1", "shape": "C1-S2-C3-C4 -1°; C3-C4-C5-C6 180°; C5-C6-C7-C8 180°; C7-C8-C9-C10 1°", "relative_energy_ev": 0.000}
{"conformer": "2", "shape": "C1-S2-C3-C4 178°; C3-C4-C5-C6 180°; C5-C6-C7-C8 180°; C7-C8-C9-C10 -179°", "relative_energy_ev": 0.022}
{"conformer": "3", "shape": "C1-S2-C3-C4 148°; C3-C4-C5-C6 179°; C5-C6-C7-C8 179°; C7-C8-C9-C10 -2°", "relative_energy_ev": 0.068}
{"conformer": "4", "shape": "C1-S2-C3-C4 180°; C3-C4-C5-C6 -180°; C5-C6-C7-C8 -180°; C7-C8-C9-C10 0°", "relative_energy_ev": 0.075}
{"conformer": "5", "shape": "C1-S2-C3-C4 145°; C3-C4-C5-C6 -29°; C5-C6-C7-C8 179°; C7-C8-C9-C10 180°", "relative_energy_ev": 0.137}